Computed isomers of C8H9NO2S (gas phase, 298.15 K, machine-learned potential, ±0.02 eV)

isomer                        ΔH relative to the lowest isomer listed (eV)
O=[N+]([O-])c1ccc(C2CCC2)s1   4.245
CSCc1ccccc1[N+](=O)[O-]       3.310
O=[N+]([O-])CSCc1ccccc1       3.246
C[S@@](=O)[C@H](C#N)Cc1ccco1  2.266
C=Cc1cnccc1S(C)(=O)=O         1.701
C=Cc1cncc(S(C)(=O)=O)c1       1.633
C=Cc1ccnc(S(C)(=O)=O)c1       1.587
C=Cc1cccc(S(C)(=O)=O)n1       1.523
CSc1cccc(OC(C)=O)n1           0.259
Nc1cccc(C(=O)OCS)c1           0.151
O=C(N[C@@H](O)S)c1ccccc1      0.146
NCc1cccc(C(=O)O)c1S           0.000